Enthalpies of isomers of C12H20N7O2PS2, computed (isolated molecules, 298.15 K, ±0.3 kcal/mol)

isomer: ΔH relative to the lowest isomer listed (kcal/mol)
CP(C)CC(C)(C)n1cnc(/N=C(/n2ccc(S)n2)S(N)(=O)=O)n1: 0.0
CP(C)CC(C)(C)n1cnc(/N=C(\n2ccc(S)n2)S(N)(=O)=O)n1: 0.5